Bond dissociation enthalpies, calculated (gas phase, 298.15 K, machine-learned potential, ±2 kJ/mol)

CC(CCCO)N(C)C:

| bond | radicals formed | bond dissociation enthalpy (kJ/mol) |
| --- | --- | --- |
| C-N | C[N]C(C)CCCO + methyl radical ([CH3]) | 325.2 |
| C-N | C[CH]CCCO + C[N]C | 335.5 |
| C-C | C[CH]N(C)C + [CH2]CCO | 348.5 |
| C-C | methyl radical ([CH3]) + CN(C)[CH]CCCO | 350.0 |
| C-C | [CH2]CC(C)N(C)C + [CH2]O | 372.9 |
| C-H | C[C](CCCO)N(C)C + hydrogen atom ([H]) | 385.2 |
| C-C | [CH2]C(C)N(C)C + [CH2]CO | 385.3 |
| C-H | CC(CC[CH]O)N(C)C + hydrogen atom ([H]) | 388.7 |
| C-H | [CH2]N(C)C(C)CCCO + hydrogen atom ([H]) | 392.0 |
| C-O | [CH2]CCC(C)N(C)C + hydroxyl radical ([OH]) | 407.0 |
| C-H | CC(C[CH]CO)N(C)C + hydrogen atom ([H]) | 408.7 |
| C-H | CC([CH]CCO)N(C)C + hydrogen atom ([H]) | 409.9 |
| C-H | [CH2]C(CCCO)N(C)C + hydrogen atom ([H]) | 435.6 |
| O-H | CC(CCC[O])N(C)C + hydrogen atom ([H]) | 447.3 |

CC(CCCO)[N+](=O)[O-]:

| bond | radicals formed | bond dissociation enthalpy (kJ/mol) |
| --- | --- | --- |
| C-N | C[CH]CCCO + O=[N+][O-] | 268.9 |
| C-C | [CH2]CC(C)[N+](=O)[O-] + [CH2]O | 367.5 |
| C-C | C[CH][N+](=O)[O-] + [CH2]CCO | 369.2 |
| C-C | methyl radical ([CH3]) + O=[N+]([O-])[CH]CCCO | 369.7 |
| C-C | [CH2]C(C)[N+](=O)[O-] + [CH2]CO | 386.2 |
| C-H | C[C](CCCO)[N+](=O)[O-] + hydrogen atom ([H]) | 391.7 |
| C-O | [CH2]CCC(C)[N+](=O)[O-] + hydroxyl radical ([OH]) | 398.7 |
| C-H | CC(CC[CH]O)[N+](=O)[O-] + hydrogen atom ([H]) | 400.4 |
| C-H | CC(C[CH]CO)[N+](=O)[O-] + hydrogen atom ([H]) | 414.5 |
| C-H | CC([CH]CCO)[N+](=O)[O-] + hydrogen atom ([H]) | 415.6 |
| C-H | [CH2]C(CCCO)[N+](=O)[O-] + hydrogen atom ([H]) | 433.2 |
| O-H | CC(CCC[O])[N+](=O)[O-] + hydrogen atom ([H]) | 441.8 |